Calculated enthalpies of isomers (gas phase, 298.15 K)

C9H20N2O (±0.5 kcal/mol)

isomer: relative enthalpy (kcal/mol)
- CN(C)CC(=O)NCC(C)(C)C: 0.3
- CN(C)CNC(=O)CC(C)(C)C: 1.1
- CN(CCN)C(=O)CC(C)(C)C: 0.0
- CC(C)CC(=O)N(C)CN(C)C: 10.2

C7H14 (±0.17 kcal/mol)

- C/C=C/CC(C)C: 0.0
- C/C=C\CC(C)C: 1.1

C4H9FN2 (±0.17 kcal/mol)

- NC/C=N\CCF: 4.2
- NC/C=N/CCF: 0.0

C10H16O2S (±0.2 kcal/mol)

- CC(=O)[C@@]1(S)OC[C@@H]2CCCC[C@H]21: 2.1
- CC(=O)[C@@]1(S)OC[C@H]2CCCC[C@@H]21: 0.0
- CC(=O)[C@@]1(S)OC[C@H]2CCCC[C@H]21: 0.2
- CC(=O)[C@@]1(S)OC[C@@H]2CCCC[C@@H]21: 1.4

C9H5N3O2 (±0.6 kcal/mol)

- N#Cc1ccc(N(C#N)C(=O)O)cc1: 25.2
- C#Cc1ccc2nc([N+](=O)[O-])[nH]c2c1: 115.6
- N#Cc1ccc2nc(C(=O)O)[nH]c2c1: 0.0
- C#Cc1nc2ccc([N+](=O)[O-])cc2[nH]1: 111.0
- N#Cc1cccc2cc([N+](=O)[O-])[nH]c12: 81.6
- N#Cc1ocnc1Oc1ccccn1: 49.4
- N#Cc1ccc2c([N+](=O)[O-])c[nH]c2c1: 80.8

C4H9NO2S (±0.4 kcal/mol)

- CS(=O)(=O)[C@@H]1CCN1: 34.3
- COCC[C@@H](S)N=O: 69.7
- NCCC(=O)OCS: 0.0
- CSCCC[N+](=O)[O-]: 64.5
- C=CCNS(C)(=O)=O: 23.7
- C[S@@](=O)/C=C(\O)CN: 28.8

C13H22OS (±0.2 kcal/mol)

- CS[C@@H]1CC[C@@H]1O[C@@H]1CCC[C@H]2C[C@H]2C1: 3.8
- CS[C@@H]1CC[C@@H]1O[C@@H]1CCC[C@@H]2C[C@H]2C1: 13.5
- CS[C@@H]1CC[C@H]1O[C@H]1CCC[C@@H]2C[C@@H]2C1: 0.0
- CS[C@@H]1CC[C@@H]1O[C@H]1CCC[C@@H]2C[C@@H]2C1: 3.7

C6H10O3 (±0.19 kcal/mol)

- COC/C(O)=C/C(C)=O: 0.0
- COC/C(O)=C\C(C)=O: 6.1